Distorted molecules: computed positions (Å) and forces (eV/Å, ±0.009); atoms in the order of the SMILES, hydrogens last

## COC(CC(C)=O)(Cc1ccccc1)OC

Energy above the relaxed shape: 9.901 eV

{"atoms": ["C", "O", "C", "C", "C", "C", "O", "C", "C", "C", "C", "C", "C", "C", "O", "C", "H", "H", "H", "H", "H", "H", "H", "H", "H", "H", "H", "H", "H", "H", "H", "H", "H", "H"],
 "positions": [[-0.49, -1.005, 3.436], [0.442, -0.282, 2.446], [0.337, -0.56, 1.182], [1.257, 0.371, 0.477], [0.856, 1.935, 0.37], [1.651, 2.752, -0.384], [-0.003, 2.323, 1.28], [-1.193, -0.291, 0.667], [-1.439, -0.055, -0.859], [-1.08, -1.135, -1.603], [-1.273, -0.984, -3.066], [-1.46, 0.299, -3.481], [-1.768, 1.197, -2.633], [-1.77, 1.289, -1.16], [0.5, -2.0, 0.669], [2.134, -2.351, 0.984], [-0.077, -1.132, 4.456], [-0.359, -2.09, 2.959], [-1.492, -0.727, 3.391], [1.386, 0.011, -0.564], [2.233, 0.358, 1.026], [1.6, 3.986, -0.049], [1.355, 2.733, -1.342], [2.709, 2.496, -0.465], [-1.776, -1.307, 1.104], [-1.615, 0.523, 1.133], [-0.862, -2.166, -1.247], [-1.16, -1.747, -3.749], [-1.532, 0.403, -4.612], [-2.131, 2.28, -2.936], [-1.98, 1.958, -0.685], [2.342, -2.018, 2.164], [1.941, -3.408, 1.029], [2.485, -2.018, 0.272]],
 "forces": [[3.566, -3.823, -2.818], [-0.329, -0.554, 5.709], [-4.381, -0.638, -4.722], [1.231, 1.506, -1.69], [-4.755, -3.7, 8.54], [3.391, 6.596, 0.819], [3.113, -0.729, -4.233], [-0.168, -4.593, -0.029], [1.471, 0.703, 6.598], [-1.393, -1.539, -5.432], [1.512, 0.089, 4.819], [0.149, -3.966, -6.024], [-3.026, 11.379, 5.288], [4.944, -18.31, -14.671], [3.702, 2.016, 2.581], [-10.536, -5.408, 15.135], [0.099, 1.053, -0.839], [-0.921, 1.917, 1.277], [-1.337, 0.955, -0.14], [0.24, 0.098, 0.524], [-0.534, 0.161, -0.648], [-0.024, -3.676, -0.766], [-1.322, 0.028, -3.729], [-0.112, -0.295, 0.537], [1.288, 2.592, -1.411], [-0.558, 1.742, 1.588], [-0.171, 1.36, 0.281], [0.355, -1.689, -1.141], [0.005, 0.519, 1.643], [0.91, -2.133, -0.603], [-4.121, 13.087, 9.546], [-0.204, -0.339, -3.679], [0.763, -0.386, -0.326], [7.152, 5.98, -11.988]]}

## C=COC/C=C\c1ccc([N+](=O)[O-])cc1

Energy above the relaxed shape: 0.713 eV

{"atoms": ["C", "C", "O", "C", "C", "C", "C", "C", "C", "C", "N", "O", "O", "C", "C", "H", "H", "H", "H", "H", "H", "H", "H", "H", "H", "H"],
 "positions": [[-2.036, -2.777, 1.924], [-0.718, -2.947, 1.78], [0.274, -2.023, 1.94], [-0.181, -0.699, 2.261], [1.035, 0.22, 2.323], [1.562, 0.963, 1.382], [0.974, 1.058, -0.016], [0.999, 2.271, -0.671], [0.508, 2.434, -2.004], [0.021, 1.264, -2.662], [-0.483, 1.408, -3.944], [-0.915, 0.426, -4.553], [-0.494, 2.554, -4.485], [0.02, 0.058, -2.039], [0.468, -0.059, -0.734], [-2.46, -1.805, 2.159], [-2.679, -3.562, 1.79], [-0.294, -3.909, 1.581], [-0.898, -0.363, 1.467], [-0.716, -0.732, 3.236], [1.571, 0.238, 3.32], [2.332, 1.605, 1.554], [1.382, 3.156, -0.176], [0.499, 3.365, -2.485], [-0.327, -0.864, -2.59], [0.523, -1.066, -0.24]],
 "forces": [[1.503, 2.244, 0.25], [-0.091, 0.224, 0.44], [-0.397, 0.221, -0.036], [-0.079, 0.39, -0.425], [0.026, -1.417, 2.986], [-2.873, -0.8, -3.197], [0.278, -1.007, 0.346], [-0.508, 1.215, -1.789], [0.13, -2.617, 1.678], [1.185, 2.588, 2.097], [-1.304, 1.498, -4.15], [0.291, 0.067, 0.705], [0.241, -1.546, 1.298], [-0.505, -2.691, -0.049], [0.704, -0.754, 1.314], [0.018, -0.231, -0.037], [-1.296, -1.782, -0.308], [0.18, -0.3, -0.19], [0.529, -0.182, 0.653], [0.391, 0.121, -0.575], [-0.8, -0.072, -1.137], [2.135, 1.508, 0.63], [0.015, -0.098, 0.028], [-0.001, 0.972, -0.541], [0.388, 1.321, 0.688], [-0.163, 1.125, -0.678]]}

## N#CCC(=O)/C=C(\O)c1ccc([N+](=O)[O-])cc1

Energy above the relaxed shape: 3.371 eV

{"atoms": ["N", "C", "C", "C", "O", "C", "C", "O", "C", "C", "C", "C", "N", "O", "O", "C", "C", "H", "H", "H", "H", "H", "H", "H", "H"],
 "positions": [[-4.354, 0.267, 2.111], [-3.247, -0.352, 2.918], [-2.142, -0.947, 3.66], [-0.861, -1.135, 2.854], [0.026, -1.818, 3.378], [-0.723, -0.514, 1.57], [0.437, -0.67, 0.86], [1.452, -1.376, 1.327], [0.677, -0.066, -0.463], [1.983, -0.009, -0.956], [2.243, 0.565, -2.192], [1.181, 1.072, -2.922], [1.448, 1.679, -4.233], [0.497, 2.145, -4.842], [2.603, 1.68, -4.63], [-0.128, 1.023, -2.464], [-0.374, 0.448, -1.227], [-1.902, -0.317, 4.518], [-2.436, -1.921, 4.049], [-1.526, 0.086, 1.178], [1.169, -1.712, 2.219], [2.79, -0.416, -0.367], [3.244, 0.624, -2.59], [-0.924, 1.42, -3.071], [-1.392, 0.388, -0.873]],
 "forces": [[9.53, -5.309, 6.905], [-9.615, 5.322, -6.872], [-0.029, 0.012, -0.024], [0.204, -0.002, -0.151], [-0.045, 0.001, 0.034], [-0.021, -0.009, 0.039], [0.004, -0.014, 0.014], [0.003, 0.007, -0.013], [0.037, -0.007, 0.018], [-0.008, 0.001, -0.032], [-0.001, -0.015, 0.034], [-0.016, 0.003, 0.001], [-0.012, 0.001, 0.007], [0.011, -0.004, -0.006], [-0.004, 0.005, 0.0], [0.03, -0.013, 0.013], [-0.024, 0.018, -0.031], [0.007, 0.052, 0.047], [-0.033, -0.054, 0.007], [-0.021, 0.001, 0.012], [0.013, -0.005, -0.001], [-0.001, 0.005, 0.006], [-0.002, 0.002, -0.007], [-0.002, 0.005, -0.008], [-0.003, -0.003, 0.009]]}